Bond dissociation enthalpies of COC1CCCSCO1 (computed, isolated molecules, 298.15 K, ±0.5 kcal/mol)

bond: radicals formed | bond dissociation enthalpy (kcal/mol)
C-O: [CH3] + [O]C1CCCSCO1 | 83.7
C-O: C[O] + [CH]1CCCSCO1 | 88.5
C-H: [CH2]OC1CCCSCO1 + [H] | 97.2
C-H: CO[C]1CCCSCO1 + [H] | 97.0
C-H: COC1[CH]CCSCO1 + [H] | 97.8
C-H: COC1C[CH]CSCO1 + [H] | 96.9
C-H: COC1CC[CH]SCO1 + [H] | 92.0
C-H: COC1CCCS[CH]O1 + [H] | 91.7